# Dissociation curves of O=C(O)/C=N/O and CS, H···S, computed (gas phase, molecules kept rigid in the shapes that they have in contact, zero with the same shapes far apart, ±0.1 kcal/mol)

distance (Å): interaction energy (kcal/mol)
1.88: -2.7
2.08: -6.2
2.28: -6.9
2.48: -6.5
2.68: -5.6
2.98: -4.3
3.28: -3.1
3.78: -1.9
4.28: -1.1
5.28: -0.5
6.28: -0.2
8.28: -0.1